Isomers (calculated, gas phase, 298.15 K, ±1.6 kJ/mol)

C19H34N2O2

isomer: ΔH relative to the lowest isomer listed (kJ/mol)
- C1CNCC[C@@]23CCC[C@@H]2N(CCC[C@@H]2CCOC2)CO[C@@H]3C1: 0
- C1CNCC[C@@]23CCC[C@@H]2N(CCC[C@H]2CCOC2)CO[C@H]3C1: 5
- C1CNCC[C@@]23CCC[C@@H]2N(CCC[C@H]2CCOC2)CO[C@@H]3C1: 19
- C1CNCC[C@@]23CCC[C@H]2N(CCC[C@@H]2CCOC2)CO[C@@H]3C1: 38

C7H10O3

- CC#CC[C@@H](CO)C(=O)O: 0
- CC#CCOC(=O)OCC: 34
- C#CCCOC(=O)OCC: 35